Isomers (computed, gas phase, 298.15 K)

C7H11NOS2 (±0.02 eV):

isomer: relative enthalpy (eV)
CN(C)c1ccc([S@@](C)=O)s1: 1.480
C1CS[C@@]23CSN[C@@H]2O[C@H]3C1: 1.124
C[S@@](=O)[C@H](N)Cc1cccs1: 0.802
CCOCSc1ccc(N)s1: 0.752
CO[C@@H](CS)Cc1ccns1: 0.667
CS[C@@](N)(O)Cc1cccs1: 0.068
CC(=O)CCSSCCC#N: 0.017
CSC[C@@](N)(O)c1cccs1: 0.000

C11H22OS (±0.02 eV):

CCO[C@@H]1CCCSC[C@H]1C(C)C: 0.238
CS[C@@H]1CCCCC[C@@H](CCO)C1: 0.221
CCOCC(C)(C)[C@@H]1CCCCS1: 0.000

C7H13BO3 (±0.009 eV):

O=C[C@H]1CC[C@@H](B(O)O)CC1: 0.009
O=C[C@H]1CC[C@H](B(O)O)CC1: 0.000